Relaxed molecules: calculated positions (Å); atoms in the order of the SMILES, hydrogens last

# CS(=O)(=O)C1=CC1

atom x y z
C1 -1.027 -1.087 1.247
S2 -1.213 0.271 0.142
O3 -2.166 -0.080 -0.862
O4 -1.376 1.460 0.920
C5 0.349 0.356 -0.607
C6 1.014 0.461 -1.713
C7 1.816 0.647 -0.448
H8 -1.963 -1.156 1.796
H9 -0.204 -0.877 1.925
H10 -0.853 -1.991 0.671
H11 1.020 0.498 -2.785
H12 2.130 1.647 -0.169
H13 2.473 -0.150 -0.120

Double bonds: S2=O3, S2=O4, C5=C6

# CC#C/C=C/O

atom x y z
C1 -0.376 1.299 2.463
C2 -0.226 0.769 1.112
C3 -0.104 0.316 -0.002
C4 0.034 -0.197 -1.322
C5 0.450 -1.448 -1.560
O6 0.606 -2.009 -2.783
H7 -1.407 1.592 2.653
H8 -0.097 0.548 3.200
H9 0.258 2.171 2.613
H10 -0.209 0.458 -2.151
H11 0.702 -2.133 -0.766
H12 0.367 -1.367 -3.457

Double bond: C4=C5
Triple bond: C2#C3

# COC(C=O)(Cc1ccc(Cl)cc1)OC

atom x y z
C1 0.886 0.003 -3.535
O2 0.304 -0.747 -2.475
C3 0.261 -0.089 -1.248
C4 -0.445 1.274 -1.333
O5 -1.466 1.433 -1.949
C6 -0.539 -1.009 -0.319
C7 -0.830 -0.395 1.023
C8 -2.070 0.196 1.268
C9 -2.355 0.793 2.491
C10 -1.384 0.796 3.481
Cl11 -1.725 1.536 5.009
C12 -0.142 0.215 3.267
C13 0.126 -0.376 2.039
O14 1.541 0.239 -0.765
C15 2.460 -0.838 -0.706
H16 0.226 0.813 -3.848
H17 1.017 -0.690 -4.359
H18 1.855 0.411 -3.245
H19 0.046 2.089 -0.778
H20 -1.468 -1.229 -0.843
H21 0.007 -1.947 -0.218
H22 -2.822 0.195 0.491
H23 -3.317 1.247 2.676
H24 0.600 0.226 4.052
H25 1.096 -0.825 1.874
H26 2.146 -1.605 0.004
H27 3.401 -0.412 -0.372
H28 2.592 -1.302 -1.682

Double bond: C4=O5
Aromatic bonds: C7:C8, C7:C13, C8:C9, C9:C10, C10:C12, C12:C13